Computed isomers (isolated molecules, 298.15 K)

**C4H12NOP (±0.3 kcal/mol)**

isomer,ΔH relative to the lowest isomer listed (kcal/mol)
COC[P@H]N(C)C,61.8
CN(C)C[P@H]CO,57.2
CO[P@H]CN(C)C,54.2
CP(C)[C@H](N)CO,38.0
CP(C)C[C@H](N)O,30.7
CP(C)[C@](C)(N)O,30.5
CP(C)(=O)CCN,0.0

**C13H22N2O4SSi (±0.3 kcal/mol)**

isomer,ΔH relative to the lowest isomer listed (kcal/mol)
C[Si](C)(CC(=O)O)[C@H](CO)c1cc(O[C@@H]2CCCN2)ns1,1.8
C[Si](C)(CC(=O)O)[C@H](CO)c1cc(O[C@H]2CCCN2)ns1,0.0

**C9H10FN (±0.5 kcal/mol)**

isomer,ΔH relative to the lowest isomer listed (kcal/mol)
C/C(=C/CF)c1ccncc1,19.4
FCC/C=C/c1ccncc1,18.9
C/C(=C\c1ccncc1)CF,18.6
NC/C=C/c1ccc(F)cc1,17.0
C/C=N/Cc1ccc(F)cc1,15.6
FCC/N=C/c1ccccc1,15.0
Nc1ccc(/C=C/CF)cc1,12.6
F/C=N\CCc1ccccc1,12.0
C/C(=C/N)c1ccc(F)cc1,10.6
C/C(N)=C/c1ccc(F)cc1,7.3
CC(=N)Cc1ccc(F)cc1,7.3
Cc1ccc(CC(=N)F)cc1,0.0

**C6H7NO6 (±0.2 kcal/mol)**

isomer,ΔH relative to the lowest isomer listed (kcal/mol)
COC(=O)[C@H]1C[C@@H]([N+](=O)[O-])OC1=O,1.2
COC(=O)[C@H]1C[C@H]([N+](=O)[O-])OC1=O,0.0

**C8H11NO2 (±0.2 kcal/mol)**

isomer,ΔH relative to the lowest isomer listed (kcal/mol)
COC(=O)[C@H]1CC[C@@H](C#N)C1,0.6
COC(=O)[C@H]1CC[C@H](C#N)C1,0.0

**C4H4O4 (±0.4 kcal/mol)**

isomer,ΔH relative to the lowest isomer listed (kcal/mol)
O=C(O)C(=O)[C@H]1CO1,37.5
O=C[C@H]1O[C@@H]1C(=O)O,36.3
O=CCC(=O)C(=O)O,13.1
O=CC(=O)CC(=O)O,12.0
O=C(O)[C@H]1COC1=O,9.0
O=C1C[C@H](O)C(=O)O1,0.0

**C9H10O2 (±0.5 kcal/mol)**

isomer,ΔH relative to the lowest isomer listed (kcal/mol)
C#C[C@H]1CCC=C1OC(C)=O,47.4
O=C(O)C[C@H]1[C@H]2C=CC=C[C@H]21,21.3
CC(=O)C[C@H]1C=CC=CC1=O,18.3
CC(=O)Cc1cccc(O)c1,0.0

**C11H14BrN (±0.6 kcal/mol)**

isomer,ΔH relative to the lowest isomer listed (kcal/mol)
CN(/C=C/Cc1ccccc1)CBr,22.5
Cc1ccc(/C=C/N(C)CBr)cc1,18.1
C=CCC[C@H](Br)c1ccc(N)cc1,14.3
Br[C@@H]1CC[C@H](c2ccncc2)CC1,0.0